Distorted molecules: computed positions (Å) and forces (eV/Å, ±0.009); atoms in the order of the SMILES, hydrogens last

CC(=O)[C@H]1C[C@@H]1/C=C/S(C)(=O)=O:

Energy above the relaxed shape: 0.56 eV

24
positions, forces
C 1.43 3.07 -2.34 -1.61 0.21 -1.94
C 0.22 2.11 -2.26 1.11 1.12 0.76
O -0.32 1.68 -3.23 -0.56 -0.45 -0.92
C -0.20 1.74 -0.88 0.41 0.22 -0.21
C -1.61 1.40 -0.63 -0.15 -0.88 -5.13
C -0.61 0.28 -0.71 -0.39 0.85 -0.02
C -0.26 -0.36 0.51 1.19 -0.81 2.75
C 0.23 -1.61 0.64 -0.84 0.56 -0.90
S 0.69 -2.26 2.18 -0.98 -0.05 0.66
C -0.52 -3.53 2.52 -0.58 2.29 2.51
O 0.56 -1.24 3.19 -0.13 -0.07 -0.27
O 1.92 -2.94 2.03 1.32 -0.50 -0.26
H 2.26 2.62 -1.90 1.20 -0.53 0.85
H 1.20 4.02 -1.85 0.09 -0.20 0.02
H 1.66 3.25 -3.42 -0.31 -0.08 1.05
H 0.37 2.21 -0.11 0.31 0.07 0.61
H -2.25 1.50 -1.57 0.78 -0.11 1.46
H -2.07 1.64 0.24 -1.17 0.61 2.83
H -0.53 -0.29 -1.61 -0.27 -0.21 -0.46
H -0.30 0.20 1.48 -0.13 -0.34 -1.11
H 0.30 -2.29 -0.21 0.20 0.03 0.24
H -0.22 -3.96 3.51 -0.39 0.40 -1.14
H -1.50 -2.98 2.60 0.73 -0.63 0.13
H -0.57 -4.23 1.76 0.16 -1.49 -1.51

C[S@](=O)[C@@H](O)/C=C\C(N)=O:

Energy above the relaxed shape: 1.55 eV

19
positions, forces
C -0.09 2.49 -0.73 2.45 -0.06 -5.03
S 0.19 1.55 0.66 0.26 0.69 3.23
O 1.25 2.33 1.47 -0.86 -1.00 -1.13
C 1.19 0.18 -0.05 0.67 2.50 -1.79
O 2.49 0.58 0.02 1.69 2.55 1.37
C 0.97 -1.00 0.65 -1.43 -5.10 3.93
C -0.19 -1.78 0.67 3.51 -1.57 1.68
C -1.29 -1.54 -0.19 -2.57 4.26 -1.11
N -2.35 -2.38 -0.14 0.55 0.10 -0.44
O -1.41 -0.38 -0.76 0.47 -3.20 0.79
H -0.73 1.93 -1.49 0.53 0.66 1.24
H 0.98 2.66 -1.33 -2.63 -0.37 1.74
H -0.48 3.46 -0.51 -0.34 0.44 0.42
H 0.87 0.12 -1.06 -0.37 -0.07 -0.77
H 2.52 1.46 0.65 -0.54 -2.20 -1.37
H 1.79 -1.31 1.41 -1.48 0.64 -1.55
H -0.17 -2.75 1.35 -0.12 2.10 -1.47
H -2.20 -3.28 0.27 -0.24 -0.36 -0.02
H -3.15 -2.23 -0.76 0.45 -0.02 0.28

N#CCCN(C=O)CCc1ccccc1:

Energy above the relaxed shape: 0.88 eV

29
positions, forces
N 0.36 -3.16 -3.67 -0.24 6.00 0.20
C 0.30 -1.94 -3.64 0.17 -7.81 -0.28
C 0.23 -0.54 -3.57 1.43 3.53 -1.21
C 0.71 0.02 -2.21 -1.62 -1.06 0.52
N -0.24 -0.47 -1.16 1.52 -0.21 -0.46
C -1.42 0.16 -1.07 -0.89 -0.05 0.74
O -1.77 1.07 -1.81 0.03 -0.39 0.37
C 0.22 -1.51 -0.24 -0.04 0.82 0.56
C 1.16 -0.94 0.87 -0.55 -0.37 -1.48
C 0.47 0.10 1.66 -1.06 -0.03 2.00
C -0.36 -0.27 2.75 0.47 0.64 -0.63
C -1.05 0.72 3.47 -0.42 -3.58 0.75
C -0.92 2.01 3.10 -1.17 3.99 2.02
C -0.06 2.45 2.12 0.00 -2.18 -0.90
C 0.58 1.44 1.40 1.71 1.33 -2.20
H -0.75 -0.13 -3.84 -0.01 -0.35 0.34
H 0.92 -0.08 -4.38 -0.85 -0.86 1.02
H 0.66 1.10 -2.20 0.03 0.27 -0.22
H 1.70 -0.33 -2.00 0.16 -0.09 0.17
H -2.06 -0.25 -0.22 0.55 0.51 -0.94
H -0.65 -1.95 0.26 -0.10 0.07 -0.15
H 0.71 -2.29 -0.79 0.12 -0.20 -0.27
H 2.04 -0.53 0.38 0.32 0.09 -0.03
H 1.46 -1.78 1.47 0.22 -0.28 0.41
H -0.39 -1.32 2.98 -0.30 -0.10 0.34
H -1.70 0.37 4.32 0.74 0.79 -1.05
H -1.45 2.80 3.72 0.59 -1.10 -0.93
H 0.04 3.45 1.79 0.01 0.96 0.10
H 1.24 1.74 0.52 -0.82 -0.33 1.21

CC(C)[C@H](O)/C=C\C(=O)O:

Energy above the relaxed shape: 0.65 eV

22
positions, forces
C -0.44 -1.07 2.03 0.94 -0.03 -2.09
C -1.23 -0.48 0.83 0.19 -0.70 0.40
C -2.21 0.51 1.39 -2.74 -0.12 -1.60
C -0.31 0.21 -0.20 -0.79 -2.89 0.34
O -1.11 0.76 -1.20 -1.19 -0.75 0.73
C 0.64 -0.84 -0.79 -0.56 -0.85 0.02
C 1.70 -0.62 -1.57 -0.59 3.51 0.97
C 2.13 0.83 -1.85 1.25 -5.27 -0.44
O 1.45 1.78 -1.78 -1.97 3.30 0.35
O 3.39 0.82 -2.29 0.79 2.59 -0.45
H 0.08 -0.27 2.52 0.39 0.34 0.22
H -1.09 -1.51 2.74 -0.67 -0.64 0.60
H 0.31 -1.82 1.66 -0.53 0.44 0.56
H -1.79 -1.32 0.32 0.55 0.84 0.33
H -2.86 0.90 0.53 0.98 -0.33 1.30
H -2.93 0.04 2.09 0.56 0.18 -0.26
H -1.75 1.35 1.87 0.51 0.57 0.33
H 0.25 0.93 0.32 0.83 1.26 0.60
H -0.50 1.28 -1.66 1.10 1.48 -1.50
H 0.38 -1.91 -0.60 0.12 0.72 -0.02
H 2.36 -1.35 -1.89 1.10 -1.60 -0.77
H 3.60 1.79 -2.51 -0.25 -2.03 0.38